# Conformers, calculated (gas phase, atoms numbered as in the SMILES, hydrogens last, from a machine-learned potential, ±0.1 kcal/mol)

## C1C[C@H]2CC[C@@H]3CC[C@@]23N1

{"conformer": "1", "shape": "differs in other angles", "delta_e_kcal_per_mol": 0.00}
{"conformer": "2", "shape": "differs in other angles", "delta_e_kcal_per_mol": 0.03}

## C1C[C@H]2CC[C@H]3CC[C@H]3[C@H]2NCS1

{"conformer": "1", "shape": "differs in other angles", "delta_e_kcal_per_mol": 0.00}
{"conformer": "2", "shape": "C2 on C3 axial; C7 on C6 axial; C8 on C9 axial; N11 on C10 equatorial", "delta_e_kcal_per_mol": 0.32}
{"conformer": "3", "shape": "differs in other angles", "delta_e_kcal_per_mol": 0.74}
{"conformer": "4", "shape": "differs in other angles", "delta_e_kcal_per_mol": 1.44}
{"conformer": "5", "shape": "differs in other angles", "delta_e_kcal_per_mol": 1.65}

## C1C[C@H]2CC[C@H]3CC[C@@H]3[C@H]2NCS1

{"conformer": "1", "shape": "differs in other angles", "delta_e_kcal_per_mol": 0.00}
{"conformer": "2", "shape": "differs in other angles", "delta_e_kcal_per_mol": 1.10}
{"conformer": "3", "shape": "differs in other angles", "delta_e_kcal_per_mol": 2.47}
{"conformer": "4", "shape": "differs in other angles", "delta_e_kcal_per_mol": 4.27}
{"conformer": "5", "shape": "differs in other angles", "delta_e_kcal_per_mol": 4.84}